## Computed tautomeric equilibria (isolated molecules, 298.15 K, ±3 kJ/mol)

tautomer A               tautomer B               ΔH (A to B) (kJ/mol)  ΔG (A to B) (kJ/mol)  B at equilibrium (%)
COCC(C)OC(O)=COC(F)(F)F  COCC(C)OC(=O)COC(F)(F)F  -95.4                 -96.8                 >99